**Conformers of ClCBCC1CC1 (computed, gas phase, atoms numbered as in the SMILES, hydrogens last, from a machine-learned potential, ±0.1 kcal/mol)**

{"conformer": "1", "shape": "Cl1-C2-B3-C4 0°; C2-B3-C4-C5 178°; B3-C4-C5-C6 -87°", "delta_e_kcal_per_mol": 0.00}
{"conformer": "2", "shape": "Cl1-C2-B3-C4 -4°; C2-B3-C4-C5 -82°; B3-C4-C5-C6 -77°", "delta_e_kcal_per_mol": 0.28}
{"conformer": "3", "shape": "Cl1-C2-B3-C4 -94°; C2-B3-C4-C5 -101°; B3-C4-C5-C6 151°", "delta_e_kcal_per_mol": 0.70}
{"conformer": "4", "shape": "Cl1-C2-B3-C4 180°; C2-B3-C4-C5 0°; B3-C4-C5-C6 -85°", "delta_e_kcal_per_mol": 0.74}
{"conformer": "5", "shape": "Cl1-C2-B3-C4 -180°; C2-B3-C4-C5 -116°; B3-C4-C5-C6 153°", "delta_e_kcal_per_mol": 1.58}